Bond strengths, computed (gas phase, 298.15 K, ±0.02 eV):

**N#Cc1cc(C(F)(F)F)on1**

bond  radicals formed                               bond dissociation enthalpy (eV)
C-C   [C]#N + FC(F)(F)c1c[c]no1                     5.715
C-F   N#Cc1cc([C](F)F)on1 + fluorine atom ([F])     5.435
C-H   N#Cc1[c]c(C(F)(F)F)on1 + hydrogen atom ([H])  5.386
C-C   N#Cc1c[c]on1 + F[C](F)F                       4.810

**C=Cc1cccc(S(=O)(=O)NCC(C)(C)C)c1**

bond  radicals formed                                               bond dissociation enthalpy (eV)
C-C   vinyl radical ([CH]=C) + CC(C)(C)CNS(=O)(=O)c1c[c]ccc1        5.051
C-H   C=Cc1cc[c]c(S(=O)(=O)NCC(C)(C)C)c1 + hydrogen atom ([H])      4.968
C-H   C=Cc1[c]c(S(=O)(=O)NCC(C)(C)C)ccc1 + hydrogen atom ([H])      4.925
C-H   C=Cc1[c]ccc(S(=O)(=O)NCC(C)(C)C)c1 + hydrogen atom ([H])      4.911
C-H   C=Cc1c[c]cc(S(=O)(=O)NCC(C)(C)C)c1 + hydrogen atom ([H])      4.904
C-H   [CH]=Cc1cccc(S(=O)(=O)NCC(C)(C)C)c1 + hydrogen atom ([H])     4.823
C-H   C=[C]c1cccc(S(=O)(=O)NCC(C)(C)C)c1 + hydrogen atom ([H])      4.497
N-H   C=Cc1cccc(S(=O)(=O)[N]CC(C)(C)C)c1 + hydrogen atom ([H])      4.422
C-H   [CH2]C(C)(C)CNS(=O)(=O)c1cccc(C=C)c1 + hydrogen atom ([H])    4.415
C-H   C=Cc1cccc(S(=O)(=O)N[CH]C(C)(C)C)c1 + hydrogen atom ([H])     4.110
C-N   C=Cc1cccc(S([NH])(=O)=O)c1 + [CH2]C(C)(C)C                    4.059
C-C   C=Cc1cccc(S(=O)(=O)NC[C](C)C)c1 + methyl radical ([CH3])      3.819
C-S   C=Cc1c[c]ccc1 + CC(C)(C)CN[S](=O)=O                           3.698
C-C   [CH2]NS(=O)(=O)c1cccc(C=C)c1 + tert-butyl radical (C[C](C)C)  3.624
N-S   C=Cc1cccc([S](=O)=O)c1 + CC(C)(C)C[NH]                        3.230

**Oc1cccc(Br)c1**

bond  radicals formed                         bond dissociation enthalpy (eV)
C-H   Oc1cc[c]c(Br)c1 + hydrogen atom ([H])   4.990
C-H   Oc1[c]c(Br)ccc1 + hydrogen atom ([H])   4.972
C-H   Oc1[c]ccc(Br)c1 + hydrogen atom ([H])   4.943
C-H   Oc1c[c]cc(Br)c1 + hydrogen atom ([H])   4.893
C-O   hydroxyl radical ([OH]) + Brc1c[c]ccc1  4.831
O-H   [O]c1cccc(Br)c1 + hydrogen atom ([H])   3.838
C-Br  Oc1c[c]ccc1 + bromine atom ([Br])       3.554

**C=CC1CC(O)OC1=O**

bond  radicals formed                            bond dissociation enthalpy (eV)
C-H   [CH]=CC1CC(O)OC1=O + hydrogen atom ([H])   4.813
C-H   C=[C]C1CC(O)OC1=O + hydrogen atom ([H])    4.716
O-H   C=CC1CC([O])OC1=O + hydrogen atom ([H])    4.672
C-H   C=CC1[CH]C(O)OC1=O + hydrogen atom ([H])   4.438
C-O   C=CC1C[CH]OC1=O + hydroxyl radical ([OH])  4.386
C-H   C=CC1C[C](O)OC1=O + hydrogen atom ([H])    4.246
C-C   vinyl radical ([CH]=C) + O=C1[CH]CC(O)O1   4.134
C-H   C=C[C]1CC(O)OC1=O + hydrogen atom ([H])    3.471

**C=Cc1ccc(P(C)(C)=O)cc1**

bond  radicals formed                                   bond dissociation enthalpy (eV)
C-C   vinyl radical ([CH]=C) + CP(C)(=O)c1cc[c]cc1      5.032
C-H   C=Cc1[c]cc(P(C)(C)=O)cc1 + hydrogen atom ([H])    4.897
C-H   C=Cc1c[c]c(P(C)(C)=O)cc1 + hydrogen atom ([H])    4.835
C-H   [CH]=Cc1ccc(P(C)(C)=O)cc1 + hydrogen atom ([H])   4.808
C-H   C=[C]c1ccc(P(C)(C)=O)cc1 + hydrogen atom ([H])    4.459
C-H   [CH2]P(C)(=O)c1ccc(C=C)cc1 + hydrogen atom ([H])  4.459
C-P   C=Cc1cc[c]cc1 + C[P](C)=O                         4.234
C-P   C=Cc1ccc([P](C)=O)cc1 + methyl radical ([CH3])    3.695

**CN(C)COC(=O)C(N)Br**

bond  radicals formed                               bond dissociation enthalpy (eV)
N-H   CN(C)COC(=O)C([NH])Br + hydrogen atom ([H])   4.533
C-O   CN(C)C[O] + NC(Br)[C]=O                       4.422
C-H   CN(C)[CH]OC(=O)C(N)Br + hydrogen atom ([H])   4.174
C-H   [CH2]N(C)COC(=O)C(N)Br + hydrogen atom ([H])  4.161
C-O   [CH2]N(C)C + NC(Br)C([O])=O                   3.878
C-C   CN(C)CO[C]=O + N[CH]Br                        3.780
C-H   CN(C)COC(=O)[C](N)Br + hydrogen atom ([H])    3.753
C-N   CN(C)COC(=O)[CH]Br + amino radical ([NH2])    3.729
C-N   C[N]C + [CH2]OC(=O)C(N)Br                     3.674
C-N   methyl radical ([CH3]) + C[N]COC(=O)C(N)Br    3.594
C-Br  CN(C)COC(=O)[CH]N + bromine atom ([Br])       2.364

**O=C1CC(C2CO2)C(=O)O1**

bond  radicals formed                                bond dissociation enthalpy (eV)
C-H   O=C1CC(C2[CH]O2)C(=O)O1 + hydrogen atom ([H])  4.531
C-H   O=C1CC([C]2CO2)C(=O)O1 + hydrogen atom ([H])   4.468
C-H   O=C1[CH]C(C2CO2)C(=O)O1 + hydrogen atom ([H])  4.152
C-H   O=C1C[C](C2CO2)C(=O)O1 + hydrogen atom ([H])   3.892
C-C   O=C1[CH]CC(=O)O1 + [CH]1CO1                    3.892

**BCC(=O)OC**

bond  radicals formed                      bond dissociation enthalpy (eV)
B-H   [BH]CC(=O)OC + hydrogen atom ([H])   4.559
C-B   [BH2] + [CH2]C(=O)OC                 4.378
C-O   BC[C]=O + methoxy radical (C[O])     4.341
C-H   BCC(=O)O[CH2] + hydrogen atom ([H])  4.309
C-H   B[CH]C(=O)OC + hydrogen atom ([H])   4.028
C-O   BCC([O])=O + methyl radical ([CH3])  3.790
C-C   B[CH2] + CO[C]=O                     3.741